A relaxed molecule: computed positions (Å); atoms in the order of the SMILES, hydrogens last

## CC(=O)/C=C\C(=O)OCc1ccc(N)cc1

29
CC(=O)/C=C\C(=O)OCc1ccc(N)cc1
C 2.643 0.940 2.321
C 2.829 2.283 1.677
O 2.922 3.313 2.304
C 3.047 2.321 0.189
C 2.112 2.173 -0.753
C 0.698 1.916 -0.410
O 0.251 1.919 0.712
O -0.027 1.682 -1.512
C -1.418 1.342 -1.279
C -1.580 -0.105 -0.935
C -1.700 -0.524 0.388
C -1.829 -1.870 0.701
C -1.838 -2.834 -0.309
N -1.907 -4.190 0.006
C -1.718 -2.418 -1.637
C -1.592 -1.071 -1.939
H 2.413 1.074 3.376
H 1.851 0.384 1.827
H 3.570 0.374 2.219
H 4.066 2.538 -0.110
H 2.358 2.245 -1.802
H -1.803 1.983 -0.490
H -1.903 1.581 -2.221
H -1.683 0.213 1.180
H -1.920 -2.179 1.735
H -2.334 -4.392 0.894
H -2.280 -4.772 -0.725
H -1.722 -3.156 -2.430
H -1.503 -0.766 -2.975

Double bonds: C2=O3, C4=C5, C6=O7
Aromatic bonds: C10:C11, C10:C16, C11:C12, C12:C13, C13:C15, C15:C16

Angles: C1–C2–O3 123°, C1–C2–C4 118°, O3–C2–C4 119°, C2–C4–C5 126°, C4–C5–C6 122°, C5–C6–O7 125°, C5–C6–O8 111°, O7–C6–O8 124°, C6–O8–C9 115°, O8–C9–C10 112°, C9–C10–C11 121°, C9–C10–C16 120°, C11–C10–C16 118°, C10–C11–C12 121°, C11–C12–C13 120°, C12–C13–N14 121°, C12–C13–C15 119°, N14–C13–C15 121°, C13–C15–C16 120°, C10–C16–C15 121°